# Conformers (calculated, isolated molecules, atoms numbered as in the SMILES, hydrogens last, ±0.1 kcal/mol)

## O[C@H](Cl)CF

{"conformer": "1", "shape": "H6-O1-C2-Cl3 72°; O1-C2-C4-F5 53°", "relative_energy_kcal_per_mol": 0.00}
{"conformer": "2", "shape": "H6-O1-C2-Cl3 -72°; O1-C2-C4-F5 -68°", "relative_energy_kcal_per_mol": 0.34}
{"conformer": "3", "shape": "H6-O1-C2-Cl3 -59°; O1-C2-C4-F5 -174°", "relative_energy_kcal_per_mol": 0.89}
{"conformer": "4", "shape": "H6-O1-C2-Cl3 169°; O1-C2-C4-F5 -59°", "relative_energy_kcal_per_mol": 2.03}

9
O[C@H](Cl)CF conformer 1, 0.00 kcal/mol
O 0.710 -0.918 1.073
C -0.338 -0.188 0.561
Cl -1.668 -1.262 -0.023
C 0.097 0.714 -0.570
F 0.765 -0.048 -1.511
H 1.157 -1.344 0.334
H -0.767 0.396 1.370
H -0.753 1.194 -1.048
H 0.797 1.455 -0.185

9
O[C@H](Cl)CF conformer 2, 0.34 kcal/mol
O -0.128 1.336 -0.655
C -0.036 0.388 0.339
Cl 1.485 0.577 1.301
C 0.020 -0.978 -0.297
F -1.201 -1.246 -0.881
H -0.306 2.192 -0.261
H -0.844 0.456 1.065
H 0.219 -1.736 0.456
H 0.790 -0.989 -1.066

9
O[C@H](Cl)CF conformer 3, 0.89 kcal/mol
O -0.577 -1.220 -0.673
C 0.297 -0.417 0.038
Cl 0.407 -0.925 1.758
C -0.247 0.988 -0.052
F 0.637 1.865 0.530
H -0.271 -2.129 -0.628
H 1.320 -0.464 -0.331
H -0.362 1.252 -1.102
H -1.205 1.050 0.460

9
O[C@H](Cl)CF conformer 4, 2.03 kcal/mol
O 0.080 -1.299 0.900
C 0.431 -0.481 -0.173
Cl 2.165 -0.147 -0.061
C -0.294 0.843 -0.127
F -1.656 0.567 -0.151
H -0.882 -1.324 0.930
H 0.271 -0.981 -1.128
H -0.050 1.457 -0.990
H -0.065 1.364 0.800

## OCC/C(CB(O)O)=N/O

{"conformer": "1", "shape": "H11-O1-C2-C3 172°; O1-C2-C3-C4 58°; C2-C3-C4-C5 59°; C3-C4-C5-B6 -108°; C4-C5-B6-O7 -156°; hydrogen bond O8-H···O1 1.90 Å", "relative_energy_kcal_per_mol": 0.00}
{"conformer": "2", "shape": "H11-O1-C2-C3 51°; O1-C2-C3-C4 51°; C2-C3-C4-C5 57°; C3-C4-C5-B6 -99°; C4-C5-B6-O7 -61°; hydrogen bond O7-H···O10 1.97 Å", "relative_energy_kcal_per_mol": 0.05}
{"conformer": "3", "shape": "H11-O1-C2-C3 -69°; O1-C2-C3-C4 -72°; C2-C3-C4-C5 57°; C3-C4-C5-B6 -98°; C4-C5-B6-O7 -80°; hydrogen bond O7-H···O10 2.12 Å; hydrogen bond O8-H···O1 1.98 Å", "relative_energy_kcal_per_mol": 1.59}
{"conformer": "4", "shape": "H11-O1-C2-C3 67°; O1-C2-C3-C4 -177°; C2-C3-C4-C5 76°; C3-C4-C5-B6 104°; C4-C5-B6-O7 -122°; hydrogen bond O8-H···O10 1.93 Å", "relative_energy_kcal_per_mol": 1.80}
{"conformer": "5", "shape": "H11-O1-C2-C3 70°; O1-C2-C3-C4 -63°; C2-C3-C4-C5 -61°; C3-C4-C5-B6 115°; C4-C5-B6-O7 149°; hydrogen bond O1-H···O8 2.05 Å", "relative_energy_kcal_per_mol": 3.96}

## OCC/C(CB(O)O)=N\O

{"conformer": "1", "shape": "H11-O1-C2-C3 -40°; O1-C2-C3-C4 -38°; C2-C3-C4-C5 -87°; C3-C4-C5-B6 80°; C4-C5-B6-O7 9°; hydrogen bond O1-H···O10 2.06 Å; hydrogen bond O7-H···O1 1.88 Å", "relative_energy_kcal_per_mol": 0.00}
{"conformer": "2", "shape": "H11-O1-C2-C3 165°; O1-C2-C3-C4 -66°; C2-C3-C4-C5 119°; C3-C4-C5-B6 -72°; C4-C5-B6-O7 -171°; hydrogen bond O8-H···O1 1.76 Å", "relative_energy_kcal_per_mol": 1.89}
{"conformer": "3", "shape": "H11-O1-C2-C3 180°; O1-C2-C3-C4 -78°; C2-C3-C4-C5 51°; C3-C4-C5-B6 67°; C4-C5-B6-O7 -80°; hydrogen bond O7-H···O1 1.88 Å", "relative_energy_kcal_per_mol": 5.19}
{"conformer": "4", "shape": "H11-O1-C2-C3 -177°; O1-C2-C3-C4 -175°; C2-C3-C4-C5 96°; C3-C4-C5-B6 -173°; C4-C5-B6-O7 177°; hydrogen bond O8-H···N9 1.91 Å", "relative_energy_kcal_per_mol": 5.52}
{"conformer": "5", "shape": "H11-O1-C2-C3 -171°; O1-C2-C3-C4 65°; C2-C3-C4-C5 -98°; C3-C4-C5-B6 -69°; C4-C5-B6-O7 -175°", "relative_energy_kcal_per_mol": 8.48}

## C#Cc1cccc(C(C)C)c1

{"conformer": "1", "shape": "C6-C7-C8-C9 118°", "relative_energy_kcal_per_mol": 0.00}
{"conformer": "2", "shape": "C6-C7-C8-C9 -62°", "relative_energy_kcal_per_mol": 0.01}

## N#C[C@H](CC(F)(F)F)c1ccccc1

{"conformer": "1", "shape": "C2-C3-C4-C5 72°; C3-C4-C5-F6 177°; C2-C3-C9-C10 -153°", "relative_energy_kcal_per_mol": 0.00}
{"conformer": "2", "shape": "C2-C3-C4-C5 171°; C3-C4-C5-F6 71°; C2-C3-C9-C10 -135°", "relative_energy_kcal_per_mol": 0.05}
{"conformer": "3", "shape": "C2-C3-C4-C5 -72°; C3-C4-C5-F6 -72°; C2-C3-C9-C10 -157°", "relative_energy_kcal_per_mol": 1.54}

## C(#C[C@@H]1C[C@@H]2CCCC[C@@H]2C1)c1ccccc1

{"conformer": "1", "shape": "C4 on C5 equatorial; C11 on C10 axial", "relative_energy_kcal_per_mol": 0.00}
{"conformer": "2", "shape": "differs in other angles", "relative_energy_kcal_per_mol": 2.55}
{"conformer": "3", "shape": "differs in other angles", "relative_energy_kcal_per_mol": 2.56}